Weakest bonds, computed (gas phase, 298.15 K, ±2 kJ/mol):

{"molecule": "CS(=O)(=O)C1CN([N+](=O)[O-])CCO1", "weakest_bond": "N-N", "bond_dissociation_enthalpy_kj_per_mol": 192.4}
{"molecule": "COC=CCOO", "weakest_bond": "O-O", "bond_dissociation_enthalpy_kj_per_mol": 189.9}
{"molecule": "C#CC1CN([N+](=O)[O-])CCO1", "weakest_bond": "N-N", "bond_dissociation_enthalpy_kj_per_mol": 197.1}
{"molecule": "O=C(O)Cc1cccc(OO)c1", "weakest_bond": "O-O", "bond_dissociation_enthalpy_kj_per_mol": 95.1}
{"molecule": "N#Cc1ccc(CCO[N+](=O)[O-])cc1", "weakest_bond": "N-O", "bond_dissociation_enthalpy_kj_per_mol": 171.2}
{"molecule": "CC(=O)OCC=CCOO", "weakest_bond": "O-O", "bond_dissociation_enthalpy_kj_per_mol": 190.6}